# Bond lengths and angles (calculated, gas phase, atoms numbered as in the SMILES, hydrogens last)

## C/C=C/CF

bond: length (Å)
- C1-C2: 1.493
- C2=C3: 1.333
- C3-C4: 1.486
- C4-F5: 1.394

angle: value (degrees)
- C1-C2-C3: 124.7
- C2-C3-C4: 123.0
- C3-C4-F5: 110.2

## C/C=C\CF

bond: length (Å)
- C1-C2: 1.496
- C2=C3: 1.335
- C3-C4: 1.488
- C4-F5: 1.394

angle: value (degrees)
- C1-C2-C3: 127.6
- C2-C3-C4: 126.3
- C3-C4-F5: 109.6

## CCOc1cccc2cncnc12

bond: length (Å)
- C1-C2: 1.507
- C2-O3: 1.422
- O3-C4: 1.345
- C4:C5: 1.377
- C5:C6: 1.415
- C6:C7: 1.367
- C7:C8: 1.415
- C8:C9: 1.413
- C9:N10: 1.312
- N10:C11: 1.360
- C11:N12: 1.310
- N12:C13: 1.358
- C13:C4: 1.430
- C13:C8: 1.409

angle: value (degrees)
- C1-C2-O3: 107.2
- C2-O3-C4: 117.3
- O3-C4-C5: 125.2
- O3-C4-C13: 115.6
- C5-C4-C13: 119.1
- C4-C5-C6: 120.9
- C5-C6-C7: 121.2
- C6-C7-C8: 118.8
- C7-C8-C9: 123.3
- C7-C8-C13: 121.0
- C9-C8-C13: 115.7
- C8-C9-N10: 123.2
- C9-N10-C11: 115.6
- N10-C11-N12: 127.7

## CC(=O)Nc1ccc2c(N)c[nH]c2c1

bond: length (Å)
- C1-C2: 1.511
- C2=O3: 1.217
- C2-N4: 1.366
- N4-C5: 1.409
- C5:C6: 1.414
- C6:C7: 1.379
- C7:C8: 1.400
- C8:C9: 1.433
- C9-N10: 1.407
- C9:C11: 1.367
- C11:N12: 1.389
- N12:C13: 1.366
- C13:C14: 1.397
- C14:C5: 1.386
- C13:C8: 1.410

angle: value (degrees)
- C1-C2-O3: 122.0
- C1-C2-N4: 114.0
- O3-C2-N4: 124.0
- C2-N4-C5: 128.7
- N4-C5-C6: 116.0
- N4-C5-C14: 122.8
- C6-C5-C14: 121.2
- C5-C6-C7: 121.4
- C6-C7-C8: 118.8
- C7-C8-C9: 134.0
- C7-C8-C13: 118.8
- C9-C8-C13: 107.2
- C8-C9-N10: 124.4
- C8-C9-C11: 106.9

## COC(=O)[C@@H]1CCCN[C@@H]1N[C@H]1CCCC[C@@]1(NN)C(C)C

bond: length (Å)
- C1-O2: 1.433
- O2-C3: 1.341
- C3=O4: 1.209
- C3-C5: 1.506
- C5-C6: 1.527
- C6-C7: 1.524
- C7-C8: 1.518
- C8-N9: 1.461
- N9-C10: 1.455
- C10-N11: 1.468
- N11-C12: 1.470
- C12-C13: 1.535
- C13-C14: 1.522
- C14-C15: 1.521
- C15-C16: 1.524
- C16-C17: 1.540
- C17-N18: 1.485
- N18-N19: 1.431
- C17-C20: 1.551
- C20-C21: 1.529
- C20-C22: 1.528
- C10-C5: 1.541
- C17-C12: 1.557

angle: value (degrees)
- C1-O2-C3: 114.6
- O2-C3-O4: 123.1
- O2-C3-C5: 111.8
- O4-C3-C5: 125.1
- C3-C5-C6: 111.7
- C3-C5-C10: 109.4
- C6-C5-C10: 111.1
- C5-C6-C7: 109.6
- C6-C7-C8: 110.0
- C7-C8-N9: 109.4
- C8-N9-C10: 113.4
- N9-C10-N11: 113.6
- N9-C10-C5: 107.6
- N11-C10-C5: 111.8

## COC(=O)[C@@H]1CCCN[C@H]1N[C@@H]1CCCC[C@]1(NN)C(C)C

bond: length (Å)
- C1-O2: 1.429
- O2-C3: 1.346
- C3=O4: 1.205
- C3-C5: 1.513
- C5-C6: 1.526
- C6-C7: 1.527
- C7-C8: 1.519
- C8-N9: 1.465
- N9-C10: 1.448
- C10-N11: 1.471
- N11-C12: 1.471
- C12-C13: 1.533
- C13-C14: 1.522
- C14-C15: 1.522
- C15-C16: 1.522
- C16-C17: 1.537
- C17-N18: 1.488
- N18-N19: 1.431
- C17-C20: 1.558
- C20-C21: 1.528
- C20-C22: 1.529
- C10-C5: 1.534
- C17-C12: 1.550

angle: value (degrees)
- C1-O2-C3: 114.3
- O2-C3-O4: 122.7
- O2-C3-C5: 111.5
- O4-C3-C5: 125.8
- C3-C5-C6: 111.5
- C3-C5-C10: 111.0
- C6-C5-C10: 110.8
- C5-C6-C7: 111.2
- C6-C7-C8: 110.7
- C7-C8-N9: 109.1
- C8-N9-C10: 113.7
- N9-C10-N11: 111.7
- N9-C10-C5: 108.1
- N11-C10-C5: 110.7